## Bond strengths of CC(=O)Oc1ncco1, computed (isolated molecules, 298.15 K, from a machine-learned potential, ±0.02 eV)

| bond | radicals formed | bond dissociation enthalpy (eV) |
| --- | --- | --- |
| C-O | C[C]=O + [O]c1ncco1 | 2.707 |
| C-C | [CH3] + O=[C]Oc1ncco1 | 4.130 |
| C-H | [CH2]C(=O)Oc1ncco1 + [H] | 4.282 |
| C-O | CC([O])=O + [c]1ncco1 | 4.591 |
| C-H | CC(=O)Oc1n[c]co1 + [H] | 5.178 |
| C-H | CC(=O)Oc1nc[c]o1 + [H] | 5.276 |